Geometry and vibrations, computed (gas phase, Å, at the energy minimum):

**OCC[C@@H]1CCO[C@H](SCN2CNC[C@@H](C/C=N\O)C2)O1, C13H25N3O4S**

46
C13H25N3O4S
C -0.063 4.116 -1.378
O 0.050 1.388 -1.875
H -0.514 -2.552 3.405
S 2.673 1.376 -1.709
H 3.684 0.420 0.811
C 1.149 -0.475 2.723
H -1.291 -0.825 -1.835
H 0.416 0.262 2.374
C 1.086 2.118 -1.285
C -0.469 -2.357 2.330
H 1.419 -0.644 -1.791
O -2.432 -0.351 -0.165
H 1.672 -2.485 2.294
H -3.044 -0.949 -2.057
H -2.193 3.846 -1.533
H 0.999 -0.620 3.794
C -0.707 -3.650 1.617
H -3.445 -3.495 0.465
H 0.036 -1.342 0.037
C 1.022 -1.537 0.466
O 1.133 3.434 -1.745
H -1.251 -1.639 2.092
H 0.022 5.117 -1.792
C -1.281 3.378 -1.908
O -2.740 -3.037 0.928
H 3.131 -0.916 -1.416
C 2.978 -0.342 1.136
C -2.251 -0.371 -1.573
H 0.949 2.101 -0.196
H -1.277 1.864 -0.375
H -0.113 4.191 -0.285
H 0.072 -4.405 1.642
N -1.727 -4.026 0.951
N 2.532 -0.042 2.490
C 0.900 -1.777 1.980
H -2.181 1.061 -3.162
H 2.587 0.956 2.634
C -2.293 1.057 -2.076
C -1.215 1.924 -1.468
H -3.265 1.492 -1.834
H -1.289 3.420 -2.998
H -2.510 -1.259 0.149
H 1.428 -2.441 -0.017
H 3.501 -1.312 1.129
C 2.251 -0.301 -1.180
N 1.859 -0.369 0.207

Vibrational wavenumbers, cm⁻¹: 26, 35, 44, 69, 74, 85, 91, 104, 126, 134, 149, 166, 184, 198, 214, 248, 274, 293, 298, 334, 342, 360, 375, 395, 424, 438, 441, 460, 487, 509, 525, 537, 543, 604, 632, 660, 702, 758, 786, 808, 850, 860, 883, 893, 898, 908, 912, 927, 940, 951, 971, 975, 980, 1012, 1037, 1039, 1062, 1072, 1094, 1096, 1111, 1134, 1142, 1144, 1158, 1168, 1175, 1184, 1198, 1224, 1228, 1237, 1258, 1261, 1279, 1282, 1283, 1299, 1322, 1327, 1330, 1338, 1339, 1347, 1357, 1364, 1373, 1382, 1396, 1399, 1405, 1416, 1421, 1426, 1434, 1465, 1469, 1476, 1480, 1486, 1494, 1507, 1509, 1518, 1524, 1526, 1718, 2927, 2932, 2966, 2987, 2990, 2996, 3005, 3008, 3026, 3034, 3037, 3045, 3051, 3061, 3063, 3094, 3101, 3104, 3112, 3120, 3125, 3156, 3541, 3747, 3838
Zero-point energy: 1045 kJ/mol
Entropy at 298.15 K (vibrations below 60 cm^-1 counted as 60): 633.6 J/(mol K)
Rotational constants (GHz): 0.357, 0.212, 0.155

**OCC[C@@H]1CCO[C@H](SCN2CNC[C@H](C/C=N/O)C2)O1, C13H25N3O4S**

46
C13H25N3O4S
N 1.428 -0.669 0.883
H 0.222 1.222 -0.480
H 0.554 -1.055 4.582
H 0.074 2.803 -4.704
H 1.327 -2.741 1.290
H -0.731 -0.840 2.478
N 1.860 -0.176 3.215
C -1.625 -2.739 4.186
H -1.718 1.652 -5.134
S 0.866 -0.690 -1.781
N -1.384 -3.415 5.238
H -0.097 -3.759 3.145
H -2.174 0.260 -3.276
H 1.568 1.227 -3.782
H -1.998 -3.633 6.984
H -2.246 3.800 -3.812
C -0.791 -2.937 2.966
O -2.891 0.507 -3.867
C 0.327 3.010 -3.663
H 1.300 0.668 3.178
C -2.207 2.803 -3.365
O -2.274 -3.061 6.265
C 0.663 -1.858 1.235
H -0.070 -2.045 0.450
H 2.480 2.704 -3.430
C 2.050 -0.794 -0.418
H -2.974 2.759 -2.591
C -0.834 2.643 -2.737
H -3.415 2.089 -4.988
H 0.529 4.078 -3.574
C 0.442 1.064 -1.537
O -0.684 1.265 -2.351
H 1.673 -2.157 3.798
C 2.436 -0.403 1.915
H -2.429 -2.006 4.182
H 3.007 0.474 1.612
C -2.544 1.760 -4.423
H 2.775 0.010 -0.542
C -0.026 -1.672 2.579
O 1.479 1.941 -1.848
C 1.020 -1.296 3.627
H -0.775 3.253 -1.832
C 1.544 2.183 -3.255
H 2.571 -1.752 -0.556
H -1.442 -3.227 2.137
H 3.130 -1.254 2.003

Vibrational wavenumbers, cm⁻¹: 14, 20, 33, 42, 52, 58, 77, 96, 106, 121, 134, 166, 189, 204, 236, 257, 273, 287, 307, 322, 331, 348, 376, 395, 413, 423, 428, 442, 452, 485, 497, 518, 556, 597, 614, 625, 720, 765, 772, 789, 818, 845, 853, 893, 900, 906, 916, 926, 953, 959, 969, 981, 988, 1003, 1031, 1034, 1054, 1076, 1080, 1087, 1112, 1126, 1139, 1145, 1148, 1153, 1161, 1195, 1206, 1213, 1223, 1236, 1257, 1269, 1273, 1279, 1282, 1293, 1303, 1325, 1332, 1340, 1347, 1356, 1366, 1376, 1383, 1394, 1397, 1403, 1410, 1414, 1417, 1424, 1443, 1454, 1473, 1482, 1483, 1488, 1492, 1499, 1505, 1511, 1517, 1522, 1706, 2896, 2937, 2966, 3004, 3014, 3025, 3029, 3029, 3041, 3047, 3055, 3072, 3082, 3088, 3088, 3092, 3094, 3097, 3098, 3104, 3110, 3138, 3514, 3806, 3846
Zero-point energy: 1043 kJ/mol
Entropy at 298.15 K (vibrations below 60 cm^-1 counted as 60): 649.6 J/(mol K)
Rotational constants (GHz): 0.460, 0.110, 0.098

**OCCC1CCSCC1, C7H14OS**

23
C7H14OS
H -0.692 0.821 0.567
H -0.587 -2.340 2.588
C -0.351 -0.532 -1.049
H -1.152 -2.341 0.915
C 1.371 0.976 0.021
C 1.199 2.072 -1.019
C 0.354 -0.861 1.360
C -0.640 0.455 -2.170
C 0.107 0.147 0.240
C -0.848 -1.696 1.744
H -1.263 -1.101 -0.856
H -2.648 -1.336 2.404
H 0.408 2.762 -0.721
H 0.416 -1.238 -1.380
H 0.696 -0.324 2.248
S 0.812 1.411 -2.654
O -1.906 -0.813 2.098
H 2.187 0.316 -0.288
H 1.664 1.433 0.971
H -1.434 1.144 -1.874
H 1.160 -1.540 1.066
H -0.968 -0.062 -3.071
H 2.116 2.647 -1.139

Vibrational wavenumbers, cm⁻¹: 44, 77, 148, 215, 234, 266, 276, 305, 354, 416, 427, 504, 550, 681, 717, 770, 801, 868, 911, 919, 964, 988, 1040, 1047, 1082, 1100, 1108, 1114, 1162, 1174, 1221, 1251, 1264, 1274, 1304, 1310, 1326, 1344, 1354, 1389, 1407, 1411, 1456, 1468, 1474, 1475, 1480, 1490, 1535, 3011, 3015, 3019, 3021, 3030, 3035, 3038, 3047, 3064, 3074, 3076, 3104, 3105, 3859
Zero-point energy: 538 kJ/mol
Entropy at 298.15 K (vibrations below 60 cm^-1 counted as 60): 405.6 J/(mol K)
Rotational constants (GHz): 2.969, 0.719, 0.645